## Computed conformers of CC(C)C/C(O)=C\C(N)=O (gas phase, atoms numbered as in the SMILES, hydrogens last, ±0.1 kcal/mol)

conformer	shape	relative energy (kcal/mol)
1	C1-C2-C4-C5 62°; C2-C4-C5-O6 70°; C4-C5-O6-H20 -178°; C5-C7-C8-N9 -174°; C7-C8-N9-H22 171°	0.00
2	C1-C2-C4-C5 175°; C2-C4-C5-O6 97°; C4-C5-O6-H20 -178°; C5-C7-C8-N9 -175°; C7-C8-N9-H22 17°	0.08
3	C1-C2-C4-C5 -62°; C2-C4-C5-O6 79°; C4-C5-O6-H20 -2°; C5-C7-C8-N9 -178°; C7-C8-N9-H22 -178°	1.13
4	C1-C2-C4-C5 -62°; C2-C4-C5-O6 82°; C4-C5-O6-H20 180°; C5-C7-C8-N9 -180°; C7-C8-N9-H22 -14°	1.30
5	C1-C2-C4-C5 66°; C2-C4-C5-O6 83°; C4-C5-O6-H20 -180°; C5-C7-C8-N9 179°; C7-C8-N9-H22 -172°	1.31